Computed bond lengths and angles (gas phase, atoms numbered as in the SMILES, hydrogens last):

**C[C@@H](CCCO)[C@@H]1NCC[C@@H]([C@@H](C)c2ccccc2C#N)N1**

bond: length (Å)
C1-C2: 1.526
C2-C3: 1.541
C3-C4: 1.526
C4-C5: 1.523
C5-O6: 1.412
C2-C7: 1.525
C7-N8: 1.465
N8-C9: 1.473
C9-C10: 1.535
C10-C11: 1.520
C11-C12: 1.536
C12-C13: 1.530
C12-C14: 1.512
C14:C15: 1.395
C15:C16: 1.389
C16:C17: 1.390
C17:C18: 1.385
C18:C19: 1.399
C19-C20: 1.436
C20#N21: 1.159
C11-N22: 1.470
N22-C7: 1.466
C19:C14: 1.406

angle: value (degrees)
C1-C2-C3: 110.4
C1-C2-C7: 112.2
C3-C2-C7: 110.4
C2-C3-C4: 114.6
C3-C4-C5: 113.3
C4-C5-O6: 112.6
C2-C7-N8: 110.4
C2-C7-N22: 111.3
N8-C7-N22: 112.9
C7-N8-C9: 110.1
N8-C9-C10: 112.5
C9-C10-C11: 109.8
C10-C11-C12: 112.7
C10-C11-N22: 108.1

**C[C@@H](CCCO)[C@H]1NCC[C@H]([C@@H](C)c2ccccc2C#N)N1**

bond: length (Å)
C1-C2: 1.525
C2-C3: 1.532
C3-C4: 1.528
C4-C5: 1.512
C5-O6: 1.422
C2-C7: 1.530
C7-N8: 1.460
N8-C9: 1.461
C9-C10: 1.529
C10-C11: 1.536
C11-C12: 1.543
C12-C13: 1.530
C12-C14: 1.510
C14:C15: 1.396
C15:C16: 1.386
C16:C17: 1.394
C17:C18: 1.383
C18:C19: 1.400
C19-C20: 1.436
C20#N21: 1.159
C11-N22: 1.467
N22-C7: 1.462
C19:C14: 1.399

angle: value (degrees)
C1-C2-C3: 111.9
C1-C2-C7: 110.2
C3-C2-C7: 112.5
C2-C3-C4: 114.8
C3-C4-C5: 113.3
C4-C5-O6: 107.4
C2-C7-N8: 111.4
C2-C7-N22: 111.0
N8-C7-N22: 114.8
C7-N8-C9: 110.2
N8-C9-C10: 113.1
C9-C10-C11: 111.3
C10-C11-C12: 112.3
C10-C11-N22: 111.3